## Enthalpies of isomers, computed (gas phase, 298.15 K)

### C11H9FN8OS (±0.014 eV)

isomer,enthalpy above the lowest of these (eV)
CC/C(=C/c1c[nH]cn1)n1nc(F)nc1C(=O)c1nnns1,0.000
CC/C(=C\c1c[nH]cn1)n1nc(F)nc1C(=O)c1nnns1,0.193

### C6H11N3O (±0.02 eV)

isomer,enthalpy above the lowest of these (eV)
CC(C)(C)NC(=O)NC#N,0.000
NCc1cc(CCO)n[nH]1,1.020
COc1cc(N(C)C)n[nH]1,1.895
CN(C)c1cc(CN)on1,2.300
C#CCNC(=O)NN(C)C,2.833

### C11H12BrClFNO3S (±0.013 eV)

isomer,enthalpy above the lowest of these (eV)
O=C(O)c1c(Br)oc(Cl)c1SCN[C@H]1CCC[C@H]1F,0.000
O=C(O)c1c(Br)oc(Cl)c1SCN[C@H]1CCC[C@@H]1F,0.014

### C11H13NO2 (±0.03 eV)

isomer,enthalpy above the lowest of these (eV)
C=C[C@H](Cc1ccncc1)OC(C)=O,0.000
C=C(CO/C=C\c1ccncc1)OC,1.665

### C11H20ClN4O4PS (±0.014 eV)

isomer,enthalpy above the lowest of these (eV)
CC(C)[C@H]([C@@H](C)Cl)[P@](CN)c1onc(C(N)=O)c1S(N)(=O)=O,0.000
CC(C)[C@H]([C@H](C)Cl)[P@@](CN)c1onc(C(N)=O)c1S(N)(=O)=O,0.026
CC(C)[C@H]([C@@H](C)Cl)[P@@](CN)c1onc(C(N)=O)c1S(N)(=O)=O,0.088
CC(C)[C@H]([C@H](C)Cl)[P@](CN)c1onc(C(N)=O)c1S(N)(=O)=O,0.113

### C16H27N3OS3 (±0.014 eV)

isomer,enthalpy above the lowest of these (eV)
ON[C@]1(NCc2cscn2)S[C@H](CS)CCC[C@@H]2CCCC[C@@H]21,0.000
ON[C@]1(NCc2cscn2)S[C@@H](CS)CCC[C@H]2CCCC[C@H]21,0.007
ON[C@]1(NCc2cscn2)S[C@H](CS)CCC[C@@H]2CCCC[C@H]21,0.011
ON[C@]1(NCc2cscn2)S[C@H](CS)CCC[C@H]2CCCC[C@H]21,0.102

### C14H19N3O5S2 (±0.015 eV)

isomer,enthalpy above the lowest of these (eV)
CC(=O)[C@]12CCO[C@@H](S(=O)(=O)NC(=O)c3cscn3)C[C@H]1CCN2,0.000
CC(=O)[C@]12CCO[C@H](S(=O)(=O)NC(=O)c3cscn3)C[C@H]1CCN2,0.015
CC(=O)[C@]12CCO[C@@H](S(=O)(=O)NC(=O)c3cscn3)C[C@@H]1CCN2,0.133
CC(=O)[C@]12CCO[C@H](S(=O)(=O)NC(=O)c3cscn3)C[C@@H]1CCN2,0.142

### C6H11NO3S (±0.02 eV)

isomer,enthalpy above the lowest of these (eV)
CSCC(=N)OCCC(=O)O,0.000
C=CC[C@H](N[S@@](C)=O)C(=O)O,1.012
CN(CC=O)C(=O)C[S@](C)=O,1.199
CC(=O)ON1CCO[C@H](S)C1,1.924
C=C(C)/C(CS(C)(=O)=O)=N/O,2.436